Computed tautomeric equilibria (isolated molecules, 298.15 K, machine-learned potential, ±0.018 eV)

tautomer A: tautomer B | ΔH (A to B) (eV) | ΔG (A to B) (eV)
CCCC#CO: CCCC=C=O | -1.291 | -1.244
CN(C)C=C(S)C=O: CN(C)CC(S)=C=O | 0.529 | 0.523
CN(C)CC(=S)C=O: CN(C)CC(S)=C=O | -0.059 | -0.088
COC(O)=CC(=C=O)C1CC1: COC(=O)CC(=C=O)C1CC1 | -0.994 | -0.999
COC(O)=CC(F)=C=O: COC(=O)CC(F)=C=O | -0.938 | -0.937
COCC(=C=O)N=C(C)O: COCC(=C=O)NC(C)=O | -0.438 | -0.476
C=C(O)NC(=C=O)COC: COCC(=C=O)NC(C)=O | -1.115 | -1.118